Enthalpies of isomers (computed, gas phase, 298.15 K)

C8H16BNO2 (±0.2 kcal/mol):

| isomer | relative enthalpy (kcal/mol) |
| --- | --- |
| OB(O)[C@H]1CCC[C@@H]2CCN[C@@H]21 | 0.0 |
| OB(O)[C@H]1CCC[C@H]2CCN[C@@H]21 | 0.3 |
| OB(O)[C@H]1CCC[C@H]2CCN[C@H]21 | 3.2 |
| OB(O)[C@H]1CCC[C@@H]2CCN[C@H]21 | 5.7 |

C8H15NOS (±0.2 kcal/mol):

| isomer | relative enthalpy (kcal/mol) |
| --- | --- |
| CSC/C=C/C(=O)CN(C)C | 0.0 |
| CSC/C=C\C(=O)CN(C)C | 1.2 |

C5H10N2O2 (±0.4 kcal/mol):

| isomer | relative enthalpy (kcal/mol) |
| --- | --- |
| C=CCN(CN)C(=O)O | 0.0 |
| NCN(C(=O)O)C1CC1 | 6.8 |
| C=CN(C(=O)O)N(C)C | 25.5 |

C19H30N2O (±0.9 kcal/mol):

| isomer | relative enthalpy (kcal/mol) |
| --- | --- |
| COc1ncc([C@H](C)[C@@]23CCCCC[C@@H]2CCCCC3)cn1 | 0.0 |
| NC[C@]12CC[C@H](CCCc3ccncc3)CC[C@H]1CCOC2 | 2.1 |

C11H12N2O (±0.6 kcal/mol):

| isomer | relative enthalpy (kcal/mol) |
| --- | --- |
| CCc1ccc2c(C(N)=O)c[nH]c2c1 | 0.0 |
| CCc1nc2ccc(C(C)=O)cc2[nH]1 | 5.7 |
| CCc1ccc2nc(C(C)=O)[nH]c2c1 | 6.2 |
| O=C1N[C@H](c2ccncc2)[C@H]1C1CC1 | 50.8 |
| C#CCNC(=O)NCc1ccccc1 | 51.5 |
| C/N=C(\CC#N)COc1ccccc1 | 52.6 |

C13H20N4O5S (±0.3 kcal/mol):

| isomer | relative enthalpy (kcal/mol) |
| --- | --- |
| C#C[C@H]1CCO[C@@](NN)(S(N)(=O)=O)C[C@]1(C#CC(C)C)[N+](=O)[O-] | 0.0 |
| C#C[C@H]1CCO[C@@](NN)(S(N)(=O)=O)C[C@@]1(C#CC(C)C)[N+](=O)[O-] | 0.4 |
| C#C[C@H]1CCO[C@](NN)(S(N)(=O)=O)C[C@]1(C#CC(C)C)[N+](=O)[O-] | 1.7 |
| C#C[C@H]1CCO[C@](NN)(S(N)(=O)=O)C[C@@]1(C#CC(C)C)[N+](=O)[O-] | 2.3 |